Calculated conformers (isolated molecules, atoms numbered as in the SMILES, hydrogens last, ±0.1 kcal/mol):

**C#CCC(C)(C)[C@@H]1CCCc2nsnc2[C@H]1/N=C\C1CC1**

conformer  shape                                                                             ΔE (kcal/mol)
1          C2-C3-C4-C5 -62°; C3-C4-C7-C8 176°; C15-C16-N17-C18 -91°; N17-C18-C19-C20 159°    0.00
2          C2-C3-C4-C5 57°; C3-C4-C7-C8 -69°; C15-C16-N17-C18 -88°; N17-C18-C19-C20 -141°    0.23
3          C2-C3-C4-C5 56°; C3-C4-C7-C8 54°; C15-C16-N17-C18 -89°; N17-C18-C19-C20 -139°     0.23
4          C2-C3-C4-C5 -66°; C3-C4-C7-C8 -169°; C15-C16-N17-C18 -110°; N17-C18-C19-C20 163°  1.33

**C#CCC(C)(C)c1c(COc2cscn2)nc([C@@H](C)OC)n1C#C**

conformer  shape                                                                                             ΔE (kcal/mol)
1          C2-C3-C4-C5 176°; C3-C4-C7-C8 -123°; C7-C8-C9-O10 -77°; C8-C9-O10-C11 179°; C9-O10-C11-C12 179°   0.00
2          C2-C3-C4-C5 66°; C3-C4-C7-C8 124°; C7-C8-C9-O10 76°; C8-C9-O10-C11 -178°; C9-O10-C11-C12 178°     0.73
3          C2-C3-C4-C5 -176°; C3-C4-C7-C8 124°; C7-C8-C9-O10 77°; C8-C9-O10-C11 180°; C9-O10-C11-C12 -176°   0.87
4          C2-C3-C4-C5 -65°; C3-C4-C7-C8 -125°; C7-C8-C9-O10 -76°; C8-C9-O10-C11 179°; C9-O10-C11-C12 -179°  1.05
5          C2-C3-C4-C5 -61°; C3-C4-C7-C8 112°; C7-C8-C9-O10 -74°; C8-C9-O10-C11 177°; C9-O10-C11-C12 -175°   1.14

**C#CCC(C)(C)c1c(F)nnnc1S(=O)(=O)CF**

conformer  shape                                                                             ΔE (kcal/mol)
1          C2-C3-C4-C5 -170°; C3-C4-C7-C8 -37°; N12-C13-S14-O15 -132°; C13-S14-C17-F18 -65°  0.00
2          C2-C3-C4-C5 67°; C3-C4-C7-C8 100°; N12-C13-S14-O15 89°; C13-S14-C17-F18 -64°      0.62
3          C2-C3-C4-C5 178°; C3-C4-C7-C8 -144°; N12-C13-S14-O15 87°; C13-S14-C17-F18 -62°    1.03
4          C2-C3-C4-C5 72°; C3-C4-C7-C8 -58°; N12-C13-S14-O15 118°; C13-S14-C17-F18 72°      1.11
5          C2-C3-C4-C5 57°; C3-C4-C7-C8 -49°; N12-C13-S14-O15 -129°; C13-S14-C17-F18 -65°    1.92